Relaxed molecules, calculated positions (Å). Atoms in the order of the SMILES, hydrogens last

CP(C)(=O)c1cccc(CCO)c1

Double bond: P2=O4
Aromatic bonds: C5:C6, C5:C13, C6:C7, C7:C8, C8:C9, C9:C13

Angles: C1–P2–C3 105°, C1–P2–O4 114°, C1–P2–C5 105°, C3–P2–O4 114°, C3–P2–C5 105°, O4–P2–C5 113°, P2–C5–C6 123°, P2–C5–C13 117°, C6–C5–C13 120°, C5–C6–C7 120°, C6–C7–C8 120°, C7–C8–C9 121°, C8–C9–C10 121°, C8–C9–C13 119°, C10–C9–C13 120°, C9–C10–C11 111°, C10–C11–O12 112°, C5–C13–C9 121°

atom x y z
C1 0.179 1.199 -3.186
P2 1.289 1.007 -1.781
C3 2.685 0.066 -2.423
O4 1.668 2.278 -1.132
C5 0.442 -0.119 -0.653
C6 -0.061 -1.362 -1.047
C7 -0.691 -2.177 -0.118
C8 -0.822 -1.757 1.205
C9 -0.325 -0.521 1.615
C10 -0.523 -0.037 3.024
C11 -1.732 0.889 3.128
O12 -2.940 0.233 2.785
C13 0.304 0.292 0.671
H14 -0.090 0.238 -3.622
H15 0.673 1.812 -3.938
H16 -0.721 1.708 -2.850
H17 3.197 0.666 -3.174
H18 3.372 -0.137 -1.603
H19 2.364 -0.876 -2.866
H20 0.038 -1.697 -2.072
H21 -1.082 -3.139 -0.419
H22 -1.311 -2.397 1.927
H23 0.362 0.508 3.359
H24 -0.673 -0.884 3.694
H25 -1.576 1.770 2.499
H26 -1.857 1.225 4.155
H27 -2.871 -0.051 1.871
H28 0.703 1.260 0.952

C=C[C@H](N/C=C/S)OC(F)(F)F

Double bonds: C1=C2, C5=C6

Angles: C1–C2–C3 124°, C2–C3–N4 113°, C2–C3–O8 106°, N4–C3–O8 110°, C3–N4–C5 119°, N4–C5–C6 125°, C5–C6–S7 121°, C3–O8–C9 116°, O8–C9–F10 109°, O8–C9–F11 113°, O8–C9–F12 112°, F10–C9–F11 108°, F10–C9–F12 108°, F11–C9–F12 106°

C3 [C@H]: H16, N4, O8 anticlockwise seen from C2
C5=C6 E: N4 and S7 on opposite sides

atom x y z
C1 2.342 1.814 0.451
C2 1.919 0.995 -0.508
C3 0.579 0.326 -0.515
N4 -0.027 0.301 0.757
C5 -1.368 -0.061 0.860
C6 -1.924 -0.624 1.937
S7 -3.625 -1.075 1.933
O8 0.799 -1.047 -1.008
C9 0.288 -1.317 -2.208
F10 0.579 -2.563 -2.529
F11 -1.045 -1.174 -2.250
F12 0.776 -0.511 -3.167
H13 1.724 2.055 1.303
H14 3.319 2.271 0.390
H15 2.539 0.776 -1.367
H16 -0.099 0.814 -1.216
H17 0.571 -0.064 1.484
H18 -1.970 0.183 -0.006
H19 -1.327 -0.891 2.800
H20 -4.047 -0.207 2.862